**Conformers, calculated (isolated molecules, atoms numbered as in the SMILES, hydrogens last, ±0.1 kcal/mol)**

c1ccc(-c2cccc(CC3CC3)c2)cc1

conformer: shape | energy above the lowest (kcal/mol)
- 1: C3-C4-C5-C6 141°; C8-C9-C10-C11 -95°; C9-C10-C11-C12 -156° | 0.00
- 2: C3-C4-C5-C6 -141°; C8-C9-C10-C11 -86°; C9-C10-C11-C12 -84° | 0.05
- 3: C3-C4-C5-C6 40°; C8-C9-C10-C11 -86°; C9-C10-C11-C12 156° | 0.09
- 4: C3-C4-C5-C6 141°; C8-C9-C10-C11 -93°; C9-C10-C11-C12 155° | 0.10
- 5: C3-C4-C5-C6 -39°; C8-C9-C10-C11 98°; C9-C10-C11-C12 -82° | 0.10

c1ccc(Cc2cccc(CC3CCC3)c2)cc1

- 1: C3-C4-C5-C6 -70°; C4-C5-C6-C7 154°; C9-C10-C11-C12 -86°; C10-C11-C12-C13 -68° | 0.00
- 2: C3-C4-C5-C6 -46°; C4-C5-C6-C7 113°; C9-C10-C11-C12 -99°; C10-C11-C12-C13 172° | 0.25
- 3: C3-C4-C5-C6 58°; C4-C5-C6-C7 -129°; C9-C10-C11-C12 -81°; C10-C11-C12-C13 -66° | 0.31
- 4: C3-C4-C5-C6 -132°; C4-C5-C6-C7 -118°; C9-C10-C11-C12 -77°; C10-C11-C12-C13 -67° | 0.36
- 5: C3-C4-C5-C6 -111°; C4-C5-C6-C7 -142°; C9-C10-C11-C12 -100°; C10-C11-C12-C13 173° | 0.41

C#CCC(=O)Nc1cccc(-c2ccccc2)c1

- 1: C2-C3-C4-O5 -178°; C3-C4-N6-C7 -180°; C4-N6-C7-C8 173°; C10-C11-C12-C13 -143° | 0.00
- 2: C2-C3-C4-O5 -180°; C3-C4-N6-C7 179°; C4-N6-C7-C8 0°; C10-C11-C12-C13 -39° | 0.11

C#CCC(=O)Nc1cccc(C)c1

- 1: C2-C3-C4-O5 -180°; C3-C4-N6-C7 -179°; C4-N6-C7-C8 179° | 0.00
- 2: C2-C3-C4-O5 179°; C3-C4-N6-C7 -179°; C4-N6-C7-C8 -180° | 0.00
- 3: C2-C3-C4-O5 179°; C3-C4-N6-C7 179°; C4-N6-C7-C8 -179° | 0.04
- 4: C2-C3-C4-O5 -177°; C3-C4-N6-C7 179°; C4-N6-C7-C8 0° | 0.12

C#CCC(=O)Nc1cccc(C2CC2)c1

- 1: C2-C3-C4-O5 180°; C3-C4-N6-C7 179°; C4-N6-C7-C8 180°; C10-C11-C12-C13 -33° | 0.00
- 2: C2-C3-C4-O5 -179°; C3-C4-N6-C7 179°; C4-N6-C7-C8 -1°; C10-C11-C12-C13 34° | 0.11
- 3: C2-C3-C4-O5 -180°; C3-C4-N6-C7 180°; C4-N6-C7-C8 1°; C10-C11-C12-C13 147° | 0.19
- 4: C2-C3-C4-O5 179°; C3-C4-N6-C7 180°; C4-N6-C7-C8 0°; C10-C11-C12-C13 -64° | 1.02
- 5: C2-C3-C4-O5 -179°; C3-C4-N6-C7 -179°; C4-N6-C7-C8 1°; C10-C11-C12-C13 -122° | 1.05

C#CCC(=O)Nc1cccc(C=C)c1

- 1: C2-C3-C4-O5 180°; C3-C4-N6-C7 -180°; C4-N6-C7-C8 -177°; C10-C11-C12-C13 172° | 0.00
- 2: C2-C3-C4-O5 180°; C3-C4-N6-C7 179°; C4-N6-C7-C8 -179°; C10-C11-C12-C13 -1° | 0.25
- 3: C2-C3-C4-O5 -179°; C3-C4-N6-C7 180°; C4-N6-C7-C8 0°; C10-C11-C12-C13 1° | 0.28
- 4: C2-C3-C4-O5 -180°; C3-C4-N6-C7 -180°; C4-N6-C7-C8 1°; C10-C11-C12-C13 -175° | 0.30